**Conformers (calculated, gas phase, atoms numbered as in the SMILES, hydrogens last, from a machine-learned potential, ±0.1 kcal/mol)**

CN(/C=C\C(N)=O)Cc1ccc(N)cc1

| conformer | shape | relative energy (kcal/mol) |
| --- | --- | --- |
| 1 | C1-N2-C3-C4 15°; C3-C4-C5-N6 -166°; C4-C5-N6-H21 175°; C1-N2-C8-C9 -75°; N2-C8-C9-C10 164° | 0.00 |
| 2 | C1-N2-C3-C4 -17°; C3-C4-C5-N6 166°; C4-C5-N6-H21 -25°; C1-N2-C8-C9 -66°; N2-C8-C9-C10 151° | 1.09 |
| 3 | C1-N2-C3-C4 14°; C3-C4-C5-N6 -166°; C4-C5-N6-H21 25°; C1-N2-C8-C9 125°; N2-C8-C9-C10 -49° | 2.43 |
| 4 | C1-N2-C3-C4 -150°; C3-C4-C5-N6 4°; C4-C5-N6-H21 168°; C1-N2-C8-C9 63°; N2-C8-C9-C10 -103° | 2.64 |

CN(/C=C/C(N)=O)Cc1cccs1

| conformer | shape | relative energy (kcal/mol) |
| --- | --- | --- |
| 1 | C1-N2-C3-C4 -7°; C3-C4-C5-N6 -178°; C4-C5-N6-H19 17°; C1-N2-C8-C9 -62°; N2-C8-C9-C10 113° | 0.00 |
| 2 | C1-N2-C3-C4 -8°; C3-C4-C5-N6 -179°; C4-C5-N6-H19 -17°; C1-N2-C8-C9 63°; N2-C8-C9-C10 -131° | 0.21 |
| 3 | C1-N2-C3-C4 -8°; C3-C4-C5-N6 -180°; C4-C5-N6-H19 -170°; C1-N2-C8-C9 -63°; N2-C8-C9-C10 -60° | 0.26 |
| 4 | C1-N2-C3-C4 -7°; C3-C4-C5-N6 -179°; C4-C5-N6-H19 -170°; C1-N2-C8-C9 -66°; N2-C8-C9-C10 -36° | 0.35 |
| 5 | C1-N2-C3-C4 4°; C3-C4-C5-N6 179°; C4-C5-N6-H19 169°; C1-N2-C8-C9 -68°; N2-C8-C9-C10 -39° | 1.08 |

CN(/C=C\C(N)=O)Cc1cccs1

| conformer | shape | relative energy (kcal/mol) |
| --- | --- | --- |
| 1 | C1-N2-C3-C4 -14°; C3-C4-C5-N6 164°; C4-C5-N6-H19 -176°; C1-N2-C8-C9 78°; N2-C8-C9-C10 10° | 0.00 |
| 2 | C1-N2-C3-C4 18°; C3-C4-C5-N6 -165°; C4-C5-N6-H19 24°; C1-N2-C8-C9 63°; N2-C8-C9-C10 -133° | 1.01 |
| 3 | C1-N2-C3-C4 20°; C3-C4-C5-N6 -166°; C4-C5-N6-H19 24°; C1-N2-C8-C9 74°; N2-C8-C9-C10 15° | 1.45 |
| 4 | C1-N2-C3-C4 -156°; C3-C4-C5-N6 -169°; C4-C5-N6-H19 22°; C1-N2-C8-C9 -48°; N2-C8-C9-C10 -68° | 2.14 |
| 5 | C1-N2-C3-C4 -161°; C3-C4-C5-N6 11°; C4-C5-N6-H19 167°; C1-N2-C8-C9 -58°; N2-C8-C9-C10 105° | 2.54 |

CN(/C=C\C1CC1)CC(F)(F)F

| conformer | shape | relative energy (kcal/mol) |
| --- | --- | --- |
| 1 | C1-N2-C3-C4 -172°; C3-C4-C5-C6 169°; C1-N2-C8-C9 86°; N2-C8-C9-F10 60° | 0.00 |
| 2 | C1-N2-C3-C4 7°; C3-C4-C5-C6 161°; C1-N2-C8-C9 -79°; N2-C8-C9-F10 60° | 0.61 |
| 3 | C1-N2-C3-C4 -21°; C3-C4-C5-C6 -53°; C1-N2-C8-C9 85°; N2-C8-C9-F10 61° | 0.69 |
| 4 | C1-N2-C3-C4 4°; C3-C4-C5-C6 127°; C1-N2-C8-C9 -93°; N2-C8-C9-F10 178° | 1.78 |

CN(/C=C/C1CC1)CC1CCC1

| conformer | shape | relative energy (kcal/mol) |
| --- | --- | --- |
| 1 | C1-N2-C3-C4 -7°; C3-C4-C5-C6 -34°; C1-N2-C8-C9 -68°; N2-C8-C9-C10 -176° | 0.00 |
| 2 | C1-N2-C3-C4 8°; C3-C4-C5-C6 -99°; C1-N2-C8-C9 67°; N2-C8-C9-C10 175° | 0.34 |
| 3 | C1-N2-C3-C4 -7°; C3-C4-C5-C6 -107°; C1-N2-C8-C9 -70°; N2-C8-C9-C10 180° | 0.36 |

CN(/C=C\C1CC1)CC1CCC1

| conformer | shape | relative energy (kcal/mol) |
| --- | --- | --- |
| 1 | C1-N2-C3-C4 178°; C3-C4-C5-C6 -174°; C1-N2-C8-C9 -77°; N2-C8-C9-C10 -179° | 0.00 |
| 2 | C1-N2-C3-C4 172°; C3-C4-C5-C6 -100°; C1-N2-C8-C9 -74°; N2-C8-C9-C10 80° | 0.00 |
| 3 | C1-N2-C3-C4 -6°; C3-C4-C5-C6 -130°; C1-N2-C8-C9 75°; N2-C8-C9-C10 174° | 0.06 |
| 4 | C1-N2-C3-C4 -32°; C3-C4-C5-C6 -165°; C1-N2-C8-C9 100°; N2-C8-C9-C10 -52° | 0.83 |
| 5 | C1-N2-C3-C4 -149°; C3-C4-C5-C6 -167°; C1-N2-C8-C9 -61°; N2-C8-C9-C10 -163° | 1.05 |